Computed geometry (isolated molecules, Å, at the energy minimum)

24
C8H11F2NO2
C -0.4705 1.0424 0.0844
C 2.2655 -0.4664 0.4494
C -1.5228 -1.1267 0.1432
H -0.7686 3.0543 0.8650
H 2.3088 -0.4480 1.5377
H 0.9693 -0.1837 -2.0141
H 0.9319 -2.1353 0.3388
C -1.8234 1.0505 -0.6161
F 0.6971 2.1014 1.8264
O -2.3544 1.9953 -1.1417
H -3.2425 -0.4728 -0.8900
O -1.7920 -2.2848 0.3263
H 0.0365 -1.6835 -1.9217
C -0.5082 2.0546 1.2056
H -0.1867 -0.4498 1.6371
H 1.7943 -1.7306 -1.9384
H 3.1294 -1.0174 0.0801
H 0.2808 1.3797 -0.6294
N -2.3390 -0.2219 -0.5218
F -1.4212 1.6728 2.1389
C -0.2496 -0.4019 0.5491
C 0.9339 -1.1778 -1.5646
C 0.9777 -1.1129 -0.0420
H 2.3538 0.5626 0.0978
SMILES: CC(C)[C@@H]1C(=O)NC(=O)[C@H]1C(F)F

28
C9H16O3
C 0.2228 -1.3970 1.9699
H 0.8878 2.0049 0.7128
O -2.4462 0.7091 -1.4106
C 0.7360 0.0782 -0.2164
H -0.0568 2.0002 -0.7626
O -0.5711 -0.1802 -2.2858
H -1.1443 -0.9628 -0.4550
C -1.7102 0.5167 -2.3512
C 1.9379 -0.1226 2.1736
C 1.3041 -1.2189 3.0573
H 1.8552 -1.5609 0.5726
O -1.0104 1.3668 0.9616
H -2.9268 1.5003 -3.7836
H 3.0226 -0.0400 2.1395
H -1.7427 1.1386 0.3766
H -1.1803 1.7662 -3.9802
H -1.8746 0.2243 -4.4567
H -0.1363 -2.4039 1.7635
H 0.2317 -1.7270 -1.2738
C -1.9491 1.0351 -3.7363
H 1.5075 0.8478 2.4159
H 1.9488 -2.0944 3.1238
H 0.9776 -0.9373 4.0551
C 1.2188 -0.7618 0.9648
C -0.2311 -0.7768 -1.0166
H 1.6001 0.2894 -0.8570
H -0.6176 -0.7301 2.1452
C 0.1466 1.4362 0.1536
SMILES: CC(=O)OC[C@@H](CO)C1CCC1

31
C9H12ClF3N4O2
C -0.3096 -0.9112 -1.7403
C -0.0865 -2.3727 -1.4379
O 0.9793 1.2487 2.2895
N -0.7600 -0.0896 -0.6207
H -0.8727 1.5924 1.4034
H 1.1222 -0.3386 0.1999
H -1.6860 -0.3712 -0.3220
F 1.5538 1.9290 4.2510
N 2.0646 3.0152 -1.3731
Cl -1.1603 4.3514 0.1603
H -1.0592 -0.8236 -2.5291
H -0.4118 -1.9492 1.2084
N -0.3993 -1.0021 1.5643
C 0.1060 -0.1037 0.5371
N 1.8294 2.0646 -0.5931
H -1.2614 -4.0820 -0.6120
H 0.6104 -0.4700 -2.1286
H 0.7450 -2.5926 -0.7793
C -0.3485 -3.3825 -2.5159
H -2.2524 -2.8444 -1.5053
H 0.2985 -4.2433 -2.5799
C 0.2055 3.4795 -0.2927
C -1.2787 -3.2828 -1.3372
C 0.6765 2.2794 0.1254
O 1.0082 3.9909 -1.2140
F -0.5314 2.0404 3.7205
H -0.7030 -3.0079 -3.4651
H 0.2000 -0.9845 2.3797
C 0.1393 1.3105 1.1128
C 0.7167 2.1433 3.2531
F 0.8655 3.4067 2.8409
SMILES: N[C@@H](NCC1CC1)[C@@H](OC(F)(F)F)c1nnoc1Cl

22
C7H13NO
C -0.2206 2.0237 -0.7239
H -1.9033 -3.0796 0.9473
C -1.7451 -1.0323 1.8034
H -0.8941 1.7916 0.0996
H 0.4710 2.8160 -0.4000
H 0.9753 -0.7603 1.8609
H 2.0192 0.9193 0.3301
N 0.4703 0.8152 -1.1417
O 1.5712 -1.0831 -0.1477
H 1.8484 0.1430 -2.5504
H -1.1736 -1.0592 -0.3465
C -0.7860 -1.1837 0.6527
C -1.2277 -2.3912 1.4300
C 1.2125 0.2843 -0.0491
C 1.3522 1.0690 -2.2699
H -0.8074 2.4057 -1.5571
H -1.3675 -0.5861 2.7121
H -2.7715 -0.7935 1.5730
H 2.1171 1.8257 -2.0389
H 0.7639 1.4216 -3.1148
H -0.5032 -2.8481 2.0879
C 0.5988 -0.6980 0.8430
SMILES: CN(C)[C@@H]1O[C@@H]1C1CC1